Conformers (computed, isolated molecules, atoms numbered as in the SMILES, hydrogens last, ±0.4 kJ/mol)

C=C(C)C(=O)C[N+](=O)[O-]

| conformer | shape | energy above the lowest (kJ/mol) |
| --- | --- | --- |
| 1 | C1-C2-C4-O5 168°; C2-C4-C6-N7 -59°; C4-C6-N7-O8 -46° | 0.0 |
| 2 | C1-C2-C4-O5 -180°; C2-C4-C6-N7 180°; C4-C6-N7-O8 -89° | 0.0 |
| 3 | C1-C2-C4-O5 6°; C2-C4-C6-N7 -179°; C4-C6-N7-O8 -90° | 8.7 |
| 4 | C1-C2-C4-O5 7°; C2-C4-C6-N7 57°; C4-C6-N7-O8 -146° | 10.0 |

Fc1ccc([C@H]2CCC=C[C@H]2CCl)cc1

| conformer | shape | energy above the lowest (kJ/mol) |
| --- | --- | --- |
| 1 | C4-C5-C6-C7 160°; C10-C11-C12-Cl13 -61° | 0.0 |
| 2 | C4-C5-C6-C7 -80°; C10-C11-C12-Cl13 -67° | 1.1 |
| 3 | C4-C5-C6-C7 -27°; C10-C11-C12-Cl13 -151° | 5.7 |
| 4 | C4-C5-C6-C7 -70°; C10-C11-C12-Cl13 46° | 15.3 |
| 5 | C4-C5-C6-C7 -60°; C10-C11-C12-Cl13 -64° | 19.3 |

O=C(O[C@H]1CCNC1)C1CC1

| conformer | shape | energy above the lowest (kJ/mol) |
| --- | --- | --- |
| 1 | O1-C2-O3-C4 0°; C2-O3-C4-C5 166°; O1-C2-C9-C10 34° | 0.0 |
| 2 | O1-C2-O3-C4 -1°; C2-O3-C4-C5 172°; O1-C2-C9-C10 -33° | 1.7 |
| 3 | O1-C2-O3-C4 1°; C2-O3-C4-C5 168°; O1-C2-C9-C10 -33° | 3.8 |
| 4 | O1-C2-O3-C4 0°; C2-O3-C4-C5 173°; O1-C2-C9-C10 145° | 6.4 |
| 5 | O1-C2-O3-C4 1°; C2-O3-C4-C5 -56°; O1-C2-C9-C10 -34° | 13.1 |